**Bond strengths (computed, gas phase, 298.15 K, ±1.9 kJ/mol)**

**FCCCC1CCC1**

bond	radicals formed	bond dissociation enthalpy (kJ/mol)
C-C	[CH2]CF + [CH2]C1CCC1	374
C-C	[CH2]CCF + [CH]1CCC1	378
C-C	[CH2]F + [CH2]CC1CCC1	385
C-H	FCCC[C]1CCC1 + hydrogen atom, [H]	412
C-H	FCC[CH]C1CCC1 + hydrogen atom, [H]	413
C-H	F[CH]CCC1CCC1 + hydrogen atom, [H]	416
C-H	FCCCC1C[CH]C1 + hydrogen atom, [H]	418
C-H	FC[CH]CC1CCC1 + hydrogen atom, [H]	418
C-H	FCCCC1[CH]CC1 + hydrogen atom, [H]	420
C-F	fluorine atom, [F] + [CH2]CCC1CCC1	474

**FCCCC1CO1**

bond	radicals formed	bond dissociation enthalpy (kJ/mol)
C-C	[CH2]CF + [CH2]C1CO1	370
C-C	[CH2]F + [CH2]CC1CO1	387
C-C	[CH2]CCF + [CH]1CO1	404
C-H	FCC[CH]C1CO1 + hydrogen atom, [H]	409
C-H	F[CH]CCC1CO1 + hydrogen atom, [H]	417
C-H	FC[CH]CC1CO1 + hydrogen atom, [H]	421
C-H	FCCC[C]1CO1 + hydrogen atom, [H]	429
C-H	FCCCC1[CH]O1 + hydrogen atom, [H]	435
C-F	fluorine atom, [F] + [CH2]CCC1CO1	475

**FCCCCc1ccccc1**

bond	radicals formed	bond dissociation enthalpy (kJ/mol)
C-C	[CH2]CCF + benzyl radical, [CH2]c1ccccc1	325
C-H	FCCC[CH]c1ccccc1 + hydrogen atom, [H]	370
C-C	[CH2]CF + [CH2]Cc1ccccc1	380
C-C	[CH2]F + [CH2]CCc1ccccc1	386
C-H	F[CH]CCCc1ccccc1 + hydrogen atom, [H]	416
C-H	FCC[CH]Cc1ccccc1 + hydrogen atom, [H]	416
C-H	FC[CH]CCc1ccccc1 + hydrogen atom, [H]	418
C-C	[CH2]CCCF + phenyl radical, [c]1ccccc1	431
C-H	FCCCCc1[c]cccc1 + hydrogen atom, [H]	470
C-H	FCCCCc1c[c]ccc1 + hydrogen atom, [H]	471
C-H	FCCCCc1cc[c]cc1 + hydrogen atom, [H]	472
C-F	fluorine atom, [F] + [CH2]CCCc1ccccc1	474

**FCCCS**

bond	radicals formed	bond dissociation enthalpy (kJ/mol)
C-S	[CH2]CCF + sulfanyl radical, [SH]	314
C-C	[CH2]CF + [CH2]S	353
S-H	FCCC[S] + hydrogen atom, [H]	363
C-C	[CH2]F + [CH2]CS	382
C-H	FCC[CH]S + hydrogen atom, [H]	395
C-H	FC[CH]CS + hydrogen atom, [H]	415
C-H	F[CH]CCS + hydrogen atom, [H]	418
C-F	fluorine atom, [F] + [CH2]CCS	474